**Calculated reaction enthalpies from bond strengths (gas phase, 298.15 K, bond dissociation enthalpies in kcal/mol, ±0.5 kcal/mol)**

diethyl ether (CCOCC) + bromine (BrBr) -> hydrogen bromide (Br) + CCOC(C)Br
Broken: H-C in diethyl ether (CCOCC) 94.9, Br-Br in bromine (BrBr) 46.0
Formed: H-Br in hydrogen bromide (Br) 87.2, C-Br in CCOC(C)Br 70.6
ΔH = 140.9 - 157.8 = -16.9 kcal/mol

C=CC(F)S(C)=O + ammonia (N) -> C=CN + CS(=O)CF
Broken: C-C in C=CC(F)S(C)=O 103.0, N-H in ammonia (N) 107.2
Formed: C-N in C=CN 102.1, C-H in CS(=O)CF 99.9
ΔH = 210.2 - 202.0 = 8.2 kcal/mol

O=C1C=CC=CC1CCl + hydrogen ([H][H]) -> hydrogen chloride (Cl) + CC1C=CC=CC1=O
Broken: Cl-C in O=C1C=CC=CC1CCl 84.7, H-H in hydrogen ([H][H]) 104.1
Formed: Cl-H in hydrogen chloride (Cl) 103.0, C-H in CC1C=CC=CC1=O 102.1
ΔH = 188.8 - 205.1 = -16.3 kcal/mol